**Enthalpies of isomers, calculated (gas phase, 298.15 K)**

C7H10O2 (±0.19 kcal/mol)

isomer	ΔH relative to the lowest isomer listed (kcal/mol)
O=C/C(=C\CO)C1CC1	0.5
O=C/C(=C/CO)C1CC1	0.0

C10H18O2 (±0.2 kcal/mol)

isomer	ΔH relative to the lowest isomer listed (kcal/mol)
CO[C@]12CCC[C@@H]1CCCOC2	1.8
CO[C@]12CCC[C@H]1CCCOC2	0.0

C7H12N2O4 (±0.2 kcal/mol)

isomer	ΔH relative to the lowest isomer listed (kcal/mol)
COC(=O)CC(=O)O/N=C\N(C)C	4.1
COC(=O)CC(=O)O/N=C/N(C)C	0.0

C10H16N4O4 (±0.3 kcal/mol)

isomer	ΔH relative to the lowest isomer listed (kcal/mol)
NC[C@]1(C(=O)Oc2cnoc2)NCCC[C@H]1NO	1.1
NC[C@]1(C(=O)Oc2cnoc2)NCCC[C@@H]1NO	0.0

C10H13F3O (±0.6 kcal/mol)

isomer	ΔH relative to the lowest isomer listed (kcal/mol)
FC(F)(F)OC1=CCC[C@H]1C1CCC1	10.9
C=C(C)[C@H]1CCC=C[C@@H]1OC(F)(F)F	0.0

C10H9NO2S (±0.6 kcal/mol)

isomer	ΔH relative to the lowest isomer listed (kcal/mol)
CSC#CCc1ccc([N+](=O)[O-])cc1	98.4
C=CCC(=S)c1ccc([N+](=O)[O-])cc1	83.4
N#CC/C=C/C(=O)OCc1cccs1	16.1
N#Cc1ccc(CC(=S)OCO)cc1	9.5
N#CC[C@H]1C(=O)OC[C@H]1c1cccs1	0.0

C9H9F3N2O2 (±0.7 kcal/mol)

isomer	ΔH relative to the lowest isomer listed (kcal/mol)
CC(=O)/C=C/n1ncc(OC(F)(F)F)c1C	36.7
C[C@H]1O[C@H](OC(F)(F)F)Cc2nnccc21	33.2
O=C(NCc1ccccc1)NOC(F)(F)F	30.3
COc1cc(C(=O)CC(F)(F)F)c(N)cn1	13.7
CCc1cnc(OC(F)(F)F)nc1C(C)=O	9.1
CCc1nc(C(=O)OC)cc(C(F)(F)F)n1	8.4
Nc1ccc(N[C@H](C(=O)O)C(F)(F)F)cc1	0.0

C8H12O3S (±0.2 kcal/mol)

isomer	ΔH relative to the lowest isomer listed (kcal/mol)
C=C(C)[C@H]1C(=O)OC[C@H]1[S@@](C)=O	2.6
C=C(C)[C@H]1C(=O)OC[C@H]1[S@](C)=O	1.7
C=C(C)[C@H]1C(=O)OC[C@@H]1[S@](C)=O	0.3
C=C(C)[C@H]1C(=O)OC[C@@H]1[S@@](C)=O	0.0